Calculated enthalpies of homolysis (gas phase, 298.15 K, ±1.9 kJ/mol)

**N=CCC=O**

bond	radicals formed	enthalpy of homolysis (kJ/mol)
C-C	[CH]=N + [CH2]C=O	340
C-C	[CH2]C=N + [CH]=O (formyl radical)	302
N-H	[N]=CCC=O + [H] (hydrogen atom)	378
C-H	N=[C]CC=O + [H] (hydrogen atom)	401
C-H	N=C[CH]C=O + [H] (hydrogen atom)	360
C-H	N=CC[C]=O + [H] (hydrogen atom)	374

**OCC1C=CC(O)C=C1**

bond	radicals formed	enthalpy of homolysis (kJ/mol)
C-O	[OH] (hydroxyl radical) + [CH2]C1C=CC(O)C=C1	400
C-C	[CH2]O + OC1C=C[CH]C=C1	263
C-O	OCC1C=C[CH]C=C1 + [OH] (hydroxyl radical)	299
O-H	[O]CC1C=CC(O)C=C1 + [H] (hydrogen atom)	442
C-H	O[CH]C1C=CC(O)C=C1 + [H] (hydrogen atom)	398
C-H	OC[C]1C=CC(O)C=C1 + [H] (hydrogen atom)	318
C-H	OCC1[C]=CC(O)C=C1 + [H] (hydrogen atom)	459
C-H	OCC1C=[C]C(O)C=C1 + [H] (hydrogen atom)	465
C-H	OCC1C=C[C](O)C=C1 + [H] (hydrogen atom)	303
O-H	[O]C1C=CC(CO)C=C1 + [H] (hydrogen atom)	447

**CC(C)(C)CC=CF**

bond	radicals formed	enthalpy of homolysis (kJ/mol)
C-C	[CH3] (methyl radical) + C[C](C)CC=CF	367
C-C	C[C](C)C (tert-butyl radical) + [CH2]C=CF	303
C-C	[CH2]C(C)(C)C + [CH]=CF	440
C-F	[CH]=CCC(C)(C)C + [F] (fluorine atom)	521
C-H	[CH2]C(C)(C)CC=CF + [H] (hydrogen atom)	430
C-H	CC(C)(C)[CH]C=CF + [H] (hydrogen atom)	360
C-H	CC(C)(C)C[C]=CF + [H] (hydrogen atom)	464
C-H	CC(C)(C)CC=[C]F + [H] (hydrogen atom)	472

**CP(C)CCF**

bond	radicals formed	enthalpy of homolysis (kJ/mol)
C-P	[CH3] (methyl radical) + C[P]CCF	311
C-P	C[P]C + [CH2]CF	307
C-C	[CH2]P(C)C + [CH2]F	361
C-F	[CH2]CP(C)C + [F] (fluorine atom)	465
C-H	[CH2]P(C)CCF + [H] (hydrogen atom)	407
C-H	CP(C)[CH]CF + [H] (hydrogen atom)	401
C-H	CP(C)C[CH]F + [H] (hydrogen atom)	410

**OCC1C=C1C(F)(F)F**

bond	radicals formed	enthalpy of homolysis (kJ/mol)
C-O	[OH] (hydroxyl radical) + [CH2]C1C=C1C(F)(F)F	379
C-C	[CH2]O + FC(F)(F)C1=C[CH]1	373
C-C	OCC1[C]=C1 + F[C](F)F	435
C-F	OCC1C=C1[C](F)F + [F] (fluorine atom)	471
O-H	[O]CC1C=C1C(F)(F)F + [H] (hydrogen atom)	443
C-H	O[CH]C1C=C1C(F)(F)F + [H] (hydrogen atom)	389
C-H	OC[C]1C=C1C(F)(F)F + [H] (hydrogen atom)	422
C-H	OCC1[C]=C1C(F)(F)F + [H] (hydrogen atom)	465

**O=C(CCO)OCCl**

bond	radicals formed	enthalpy of homolysis (kJ/mol)
C-C	O=[C]OCCl + [CH2]CO	405
C-C	[CH2]C(=O)OCCl + [CH2]O	356
C-O	[CH2]CC(=O)OCCl + [OH] (hydroxyl radical)	402
C-O	O=[C]CCO + [O]CCl	408
C-O	[O]C(=O)CCO + [CH2]Cl	367
C-Cl	[CH2]OC(=O)CCO + [Cl] (chlorine atom)	345
C-H	O=C([CH]CO)OCCl + [H] (hydrogen atom)	402
C-H	O=C(C[CH]O)OCCl + [H] (hydrogen atom)	399
O-H	[O]CCC(=O)OCCl + [H] (hydrogen atom)	450
C-H	O=C(CCO)O[CH]Cl + [H] (hydrogen atom)	413